## Computed conformers of CC[C@]1(NO)C[C@@H](C(=O)OC(C)=O)S[C@@H]1F (gas phase, atoms numbered as in the SMILES, hydrogens last, ±0.004 eV)

conformer	shape	relative energy (eV)
1	C1-C2-C3-N4 53°; C2-C3-N4-O5 48°; C3-N4-O5-H23 129°; C6-C7-C8-O9 -15°; C7-C8-O10-C11 -164°	0.000
2	C1-C2-C3-N4 -59°; C2-C3-N4-O5 -69°; C3-N4-O5-H23 -79°; C6-C7-C8-O9 12°; C7-C8-O10-C11 -167°; hydrogen bond O5-H···O9 1.99 Å	0.022
3	C1-C2-C3-N4 61°; C2-C3-N4-O5 71°; C3-N4-O5-H23 -125°; C6-C7-C8-O9 59°; C7-C8-O10-C11 58°; hydrogen bond N4-H···O9 2.18 Å	0.032
4	C1-C2-C3-N4 -55°; C2-C3-N4-O5 -66°; C3-N4-O5-H23 117°; C6-C7-C8-O9 -135°; C7-C8-O10-C11 158°	0.059
5	C1-C2-C3-N4 -62°; C2-C3-N4-O5 86°; C3-N4-O5-H23 -125°; C6-C7-C8-O9 19°; C7-C8-O10-C11 69°; hydrogen bond N4-H···O9 2.21 Å	0.090